## Conformers (calculated, gas phase, atoms numbered as in the SMILES, hydrogens last, machine-learned potential, ±0.1 kcal/mol)

### CC(=O)[C@@H]1C(=O)N[C@H]1S(C)(=O)=O

| conformer | shape | relative energy (kcal/mol) |
| --- | --- | --- |
| 1 | C1-C2-C4-C5 -67°; N7-C8-S9-C10 -173° | 0.00 |
| 2 | C1-C2-C4-C5 -82°; N7-C8-S9-C10 52° | 0.92 |
| 3 | C1-C2-C4-C5 -82°; N7-C8-S9-C10 -69° | 1.03 |

### N[C@@H]1CC[C@@]2(Sc3cnon3)[C@@H]1CC[C@@H](Br)N2CCl

| conformer | shape | relative energy (kcal/mol) |
| --- | --- | --- |
| 1 | H20-N1-C2-C3 64°; C4-C5-S6-C7 173°; C5-S6-C7-C8 74°; C15-N17-C18-Cl19 -71° | 0.00 |
| 2 | H20-N1-C2-C3 63°; C4-C5-S6-C7 -176°; C5-S6-C7-C8 160°; C15-N17-C18-Cl19 -87° | 0.64 |
| 3 | H20-N1-C2-C3 -51°; C4-C5-S6-C7 171°; C5-S6-C7-C8 -116°; C15-N17-C18-Cl19 92°; C4 on C5 axial; S6 on C5 equatorial; C2 on C12 equatorial; Br16 on C15 axial; C18 on N17 equatorial | 2.85 |
| 4 | H20-N1-C2-C3 -76°; C4-C5-S6-C7 -4°; C5-S6-C7-C8 -106°; C15-N17-C18-Cl19 -81° | 4.76 |
| 5 | H20-N1-C2-C3 -52°; C4-C5-S6-C7 -2°; C5-S6-C7-C8 -107°; C15-N17-C18-Cl19 -76° | 5.16 |

### N[C@@H]1CC[C@@]2(Sc3cnon3)[C@@H]1CC[C@H](Br)N2CCl

| conformer | shape | relative energy (kcal/mol) |
| --- | --- | --- |
| 1 | H20-N1-C2-C3 -67°; C4-C5-S6-C7 50°; C5-S6-C7-C8 100°; C15-N17-C18-Cl19 86°; C4 on C5 equatorial; S6 on C5 axial; C2 on C12 axial; Br16 on C15 axial; C18 on N17 equatorial | 0.00 |
| 2 | H20-N1-C2-C3 -175°; C4-C5-S6-C7 157°; C5-S6-C7-C8 116°; C15-N17-C18-Cl19 80° | 1.16 |
| 3 | H20-N1-C2-C3 64°; C4-C5-S6-C7 -75°; C5-S6-C7-C8 -113°; C15-N17-C18-Cl19 77° | 1.20 |
| 4 | H20-N1-C2-C3 -173°; C4-C5-S6-C7 47°; C5-S6-C7-C8 98°; C15-N17-C18-Cl19 81° | 1.50 |
| 5 | H20-N1-C2-C3 -169°; C4-C5-S6-C7 168°; C5-S6-C7-C8 61°; C15-N17-C18-Cl19 60° | 2.01 |